**Calculated acidities (isolated molecules, 298.15 K, machine-learned potential, ±0.6 kcal/mol)**

C=Cc1cccc(NCF)c1

| ion formed | atom | deprotonation enthalpy (kcal/mol) |
| --- | --- | --- |
| C=Cc1cccc([N-]CF)c1 | N | 355.3 |

C=Cc1cccc(NCN(C)C)c1

| ion formed | atom | deprotonation enthalpy (kcal/mol) |
| --- | --- | --- |
| C=Cc1cccc([N-]CN(C)C)c1 | N | 358.6 |

C=Cc1cccc(NCNC(C)=O)c1

| ion formed | atom | deprotonation enthalpy (kcal/mol) |
| --- | --- | --- |
| C=Cc1cccc(NC[N-]C(C)=O)c1 | N | 350.6 |
| C=Cc1cccc([N-]CNC(C)=O)c1 | N | 355.5 |
| C=Cc1cccc(NCNC([CH2-])=O)c1 | C | 368.1 |